**Deprotonation enthalpies (calculated, gas phase, 298.15 K, ±0.5 kcal/mol)**

NC(=O)CC(O)CO

ion formed: atom, deprotonation enthalpy (kcal/mol)
[NH-]C(=O)CC(O)CO: N, 346.7
NC(=O)CC([O-])CO: O, 347.1
NC(=O)[CH-]C(O)CO: C, 360.4

NCCC(O)C(O)CF

NCCC([O-])C(O)CF: O, 356.0
NCCC(O)C([O-])CF: O, 357.4

O=CC(O)C(O)CF

O=CC(O)C([O-])CF: O, 348.2
O=C[C-](O)C(O)CF: C, 349.2
O=CC([O-])C(O)CF: O, 352.2

O=[N+]([O-])CC(O)CO

O=[N+]([O-])[CH-]C(O)CO: C, 341.8
O=[N+]([O-])CC([O-])CO: O, 350.0
O=[N+]([O-])CC(O)C[O-]: O, 352.0